Computed bond dissociation enthalpies of COC(=O)CCOC=O (gas phase, 298.15 K, from a machine-learned potential, ±2 kJ/mol)

bond	radicals formed	bond dissociation enthalpy (kJ/mol)
C-O	C[O] (methoxy radical) + O=[C]CCOC=O	423
C-O	COC(=O)CC[O] + [CH]=O (formyl radical)	419
C-H	[CH2]OC(=O)CCOC=O + [H] (hydrogen atom)	417
C-H	COC(=O)CCO[C]=O + [H] (hydrogen atom)	415
C-H	COC(=O)C[CH]OC=O + [H] (hydrogen atom)	415
C-H	COC(=O)[CH]COC=O + [H] (hydrogen atom)	402
C-C	CO[C]=O + [CH2]COC=O	394
C-O	[CH2]CC(=O)OC + [O]C=O	383
C-O	[CH3] (methyl radical) + [O]C(=O)CCOC=O	371
C-C	[CH2]C(=O)OC + [CH2]OC=O	359